## Computed geometry and vibrations (gas phase, Å, at the energy minimum)

### N[C@@H](C(=O)NCS)c1ccncc1, C8H11N3OS

Vibrational wavenumbers, cm⁻¹: 25, 30, 54, 88, 109, 213, 228, 237, 272, 304, 337, 372, 384, 421, 490, 522, 596, 624, 670, 679, 697, 727, 760, 790, 826, 863, 888, 895, 941, 984, 1006, 1009, 1069, 1090, 1095, 1105, 1118, 1161, 1224, 1244, 1257, 1282, 1305, 1334, 1340, 1357, 1386, 1445, 1465, 1530, 1545, 1612, 1644, 1658, 1746, 2702, 3038, 3102, 3168, 3173, 3176, 3203, 3207, 3506, 3592, 3597
Zero-point energy: 119.4 kcal/mol
Entropy at 298.15 K (vibrations below 60 cm^-1 counted as 60): 470.6 J/(mol K)
Rotational constants (GHz): 1.011, 0.470, 0.405

24
N[C@@H](C(=O)NCS)c1ccncc1
N 0.3057 1.2211 1.9328
C 0.1712 -0.1173 1.3680
C -1.2316 -0.3355 0.7941
O -1.6548 -1.4562 0.5716
N -1.9246 0.7955 0.5284
C -3.1369 0.7229 -0.2396
S -2.8786 0.4619 -2.0221
C 1.1464 -0.3261 0.2317
C 1.6558 0.7355 -0.5074
C 2.5149 0.4626 -1.5670
N 2.8849 -0.7662 -1.9296
C 2.3820 -1.7781 -1.2159
C 1.5202 -1.6138 -0.1403
H 1.2768 1.4100 2.1437
H -0.2066 1.2833 2.8028
H 0.3155 -0.9227 2.0924
H -1.4126 1.6603 0.6045
H -3.7446 -0.0886 0.1463
H -3.6798 1.6585 -0.1462
H -2.4341 -0.7932 -1.8864
H 1.3876 1.7557 -0.2747
H 2.9216 1.2744 -2.1562
H 2.6863 -2.7708 -1.5212
H 1.1354 -2.4732 0.3903

### N[C@@H](C(=O)NC[N+](=O)[O-])C(F)(F)F, C4H6F3N3O3

Vibrational wavenumbers, cm⁻¹: 32, 40, 49, 63, 91, 153, 226, 260, 299, 314, 335, 357, 380, 464, 515, 537, 564, 592, 617, 674, 700, 732, 786, 846, 888, 896, 954, 1095, 1125, 1150, 1188, 1207, 1240, 1246, 1299, 1312, 1358, 1384, 1409, 1414, 1469, 1547, 1633, 1673, 1793, 3076, 3125, 3196, 3504, 3590, 3602
Zero-point energy: 81.5 kcal/mol
Entropy at 298.15 K (vibrations below 60 cm^-1 counted as 60): 470.8 J/(mol K)
Rotational constants (GHz): 1.732, 0.415, 0.406

19
N[C@@H](C(=O)NC[N+](=O)[O-])C(F)(F)F
N -0.6462 -1.1711 1.4223
C -1.2986 -0.1051 0.6876
C -0.2734 0.6676 -0.1467
O -0.5304 1.2035 -1.1987
N 0.9568 0.7322 0.4537
C 2.0503 1.2049 -0.2933
N 2.6212 0.1342 -1.2228
O 3.5398 0.5030 -1.9304
O 2.1445 -0.9845 -1.1830
C -2.4570 -0.5906 -0.1770
F -2.0372 -1.3807 -1.1651
F -3.2938 -1.3198 0.5822
F -3.1635 0.4040 -0.6948
H -0.3444 -1.9025 0.7890
H -1.2827 -1.5848 2.0886
H -1.7296 0.5996 1.4012
H 1.1052 0.0793 1.2075
H 1.7548 2.0121 -0.9541
H 2.8845 1.4987 0.3340

### N[C@@H](C(=O)NC[SiH3])C(F)(F)F, C4H9F3N2OSi

Vibrational wavenumbers, cm⁻¹: 20, 40, 56, 80, 123, 158, 204, 254, 270, 299, 327, 354, 378, 489, 495, 524, 580, 589, 615, 631, 692, 762, 784, 840, 848, 935, 938, 957, 960, 971, 1080, 1137, 1155, 1208, 1239, 1243, 1275, 1294, 1302, 1368, 1415, 1446, 1558, 1671, 1753, 2246, 2256, 2275, 3058, 3084, 3118, 3508, 3600, 3610
Zero-point energy: 88.7 kcal/mol
Entropy at 298.15 K (vibrations below 60 cm^-1 counted as 60): 467.3 J/(mol K)
Rotational constants (GHz): 2.175, 0.441, 0.412

20
N[C@@H](C(=O)NC[SiH3])C(F)(F)F
N -0.5254 -1.6331 -1.4127
C -1.0942 -0.3324 -1.1099
C -0.1566 0.5091 -0.2321
O -0.3025 1.7103 -0.1007
N 0.7995 -0.2097 0.3874
C 1.7091 0.4180 1.3336
Si 1.0473 0.3337 3.0978
C -1.4913 0.4354 -2.3670
F -2.2396 -0.3574 -3.1561
F -2.2027 1.5231 -2.1218
F -0.4130 0.7824 -3.0800
H -1.2329 -2.2487 -1.7877
H 0.1977 -1.5437 -2.1164
H -2.0128 -0.4751 -0.5391
H 0.7857 -1.2066 0.2474
H 2.6859 -0.0590 1.2575
H 1.8235 1.4594 1.0343
H 0.9854 -1.0822 3.5161
H -0.3086 0.9072 3.1399
H 1.9456 1.0691 4.0093

### N[C@@H](C(=O)NC[SiH3])C1CCC1, C7H16N2OSi

Vibrational wavenumbers, cm⁻¹: 12, 42, 59, 73, 129, 132, 144, 214, 239, 260, 306, 336, 359, 390, 490, 534, 588, 615, 635, 684, 742, 766, 785, 812, 827, 906, 912, 938, 939, 952, 959, 966, 970, 980, 1056, 1080, 1084, 1127, 1141, 1206, 1216, 1245, 1258, 1264, 1268, 1276, 1285, 1292, 1303, 1330, 1355, 1404, 1445, 1482, 1490, 1517, 1558, 1660, 1732, 2242, 2249, 2269, 3017, 3044, 3050, 3051, 3069, 3078, 3108, 3112, 3126, 3142, 3503, 3586, 3595
Zero-point energy: 143.0 kcal/mol
Entropy at 298.15 K (vibrations below 60 cm^-1 counted as 60): 479.4 J/(mol K)
Rotational constants (GHz): 2.397, 0.415, 0.381

27
N[C@@H](C(=O)NC[SiH3])C1CCC1
N -0.5083 0.7082 1.7498
C 0.3304 -0.0910 0.8546
C -0.4941 -0.7496 -0.2454
O -0.0600 -1.7002 -0.8798
N -1.6883 -0.1685 -0.4837
C -2.5870 -0.6595 -1.5142
Si -3.9181 -1.7722 -0.7823
C 1.3703 0.8077 0.2118
C 2.4906 1.3810 1.1130
C 3.4667 1.1859 -0.0685
C 2.4669 0.1733 -0.6685
H -0.9596 0.1208 2.4388
H 0.0673 1.3664 2.2584
H 0.8536 -0.9067 1.3640
H -1.9507 0.5787 0.1395
H -3.0246 0.1834 -2.0500
H -1.9842 -1.2270 -2.2233
H -3.2830 -2.9145 -0.1013
H -4.6973 -0.9990 0.2080
H -4.8305 -2.2562 -1.8382
H 0.8649 1.6158 -0.3231
H 2.7156 0.6897 1.9272
H 2.3682 2.3846 1.5162
H 4.4709 0.8369 0.1589
H 3.5323 2.0871 -0.6758
H 2.6759 -0.8443 -0.3423
H 2.3121 0.1692 -1.7438